Conformers (calculated, gas phase, atoms numbered as in the SMILES, hydrogens last, ±0.004 eV)

**CCO[C@@]12CC[C@@H](CC)S[C@@H]1[C@H](C)[C@@H](S)C2**

| conformer | shape | energy above the lowest (eV) |
| --- | --- | --- |
| 1 | C1-C2-O3-C4 167°; C2-O3-C4-C5 52°; C6-C7-C8-C9 -170°; C12-C14-S15-H38 60°; O3 on C4 equatorial; C16 on C4 axial; C8 on C7 axial; C12 on C11 equatorial | 0.000 |
| 2 | C1-C2-O3-C4 -168°; C2-O3-C4-C5 -165°; C6-C7-C8-C9 -175°; C12-C14-S15-H38 -65°; O3 on C4 axial; C16 on C4 equatorial; C8 on C7 equatorial; C12 on C11 axial | 0.100 |
| 3 | C1-C2-O3-C4 172°; C2-O3-C4-C5 60°; C6-C7-C8-C9 -175°; C12-C14-S15-H38 -171°; O3 on C4 axial; C16 on C4 equatorial; C8 on C7 equatorial; C12 on C11 axial | 0.111 |
| 4 | C1-C2-O3-C4 -166°; C2-O3-C4-C5 -166°; C6-C7-C8-C9 58°; C12-C14-S15-H38 64°; O3 on C4 axial; C16 on C4 equatorial; C8 on C7 equatorial; C12 on C11 axial | 0.136 |
| 5 | C1-C2-O3-C4 173°; C2-O3-C4-C5 60°; C6-C7-C8-C9 56°; C12-C14-S15-H38 -170°; O3 on C4 axial; C16 on C4 equatorial; C8 on C7 equatorial; C12 on C11 axial | 0.152 |

**C=C[C@@H](O)/C=C/C(=O)[Si](C)(C)C**

| conformer | shape | energy above the lowest (eV) |
| --- | --- | --- |
| 1 | C1-C2-C3-O4 -5°; C2-C3-O4-H17 179°; C2-C3-C5-C6 116°; C5-C6-C7-O8 179°; C6-C7-Si9-C10 -59° | 0.000 |
| 2 | C1-C2-C3-O4 -11°; C2-C3-O4-H17 -56°; C2-C3-C5-C6 105°; C5-C6-C7-O8 179°; C6-C7-Si9-C10 -178° | 0.014 |
| 3 | C1-C2-C3-O4 120°; C2-C3-O4-H17 -55°; C2-C3-C5-C6 22°; C5-C6-C7-O8 -179°; C6-C7-Si9-C10 59° | 0.014 |
| 4 | C1-C2-C3-O4 121°; C2-C3-O4-H17 -50°; C2-C3-C5-C6 110°; C5-C6-C7-O8 178°; C6-C7-Si9-C10 -178° | 0.014 |
| 5 | C1-C2-C3-O4 121°; C2-C3-O4-H17 -53°; C2-C3-C5-C6 -118°; C5-C6-C7-O8 0°; C6-C7-Si9-C10 -179° | 0.023 |

**CC(=O)[C@@H]1C=C1Br**

| conformer | shape | energy above the lowest (eV) |
| --- | --- | --- |
| 1 | C1-C2-C4-C5 30° | 0.000 |
| 2 | C1-C2-C4-C5 -158° | 0.026 |

**C=CN1CC[C@@H](C=O)CC1=O**

| conformer | shape | energy above the lowest (eV) |
| --- | --- | --- |
| 1 | C1-C2-N3-C4 1°; C5-C6-C7-O8 -2° | 0.000 |
| 2 | C1-C2-N3-C4 -2°; C5-C6-C7-O8 -13° | 0.012 |
| 3 | C1-C2-N3-C4 2°; C5-C6-C7-O8 -114° | 0.033 |
| 4 | C1-C2-N3-C4 -7°; C5-C6-C7-O8 114° | 0.106 |
| 5 | C1-C2-N3-C4 5°; C5-C6-C7-O8 -5° | 0.122 |

**C1CC[C@@H]2CSCOCC[C@H]2C1**

| conformer | shape | energy above the lowest (eV) |
| --- | --- | --- |
| 1 | C5 on C4 equatorial; C10 on C11 equatorial | 0.000 |
| 2 | C5 on C4 equatorial; C10 on C11 equatorial | 0.118 |
| 3 | C5 on C4 equatorial; C10 on C11 equatorial | 0.177 |
| 4 | differs in other angles | 0.315 |

**C[Si](C)(C)c1ccc(B(O)O)o1**

| conformer | shape | energy above the lowest (eV) |
| --- | --- | --- |
| 1 | C1-Si2-C5-C6 120°; C7-C8-B9-O10 180°; C8-B9-O10-H24 0°; C8-B9-O11-H25 -180° | 0.000 |
| 2 | C1-Si2-C5-C6 64°; C7-C8-B9-O10 179°; C8-B9-O10-H24 0°; C8-B9-O11-H25 180° | 0.039 |
| 3 | C1-Si2-C5-C6 121°; C7-C8-B9-O10 180°; C8-B9-O10-H24 0°; C8-B9-O11-H25 0° | 0.091 |